## Reaction thermochemistry, computed (gas phase, 298.15 K, ±0.7 kcal/mol)

| reaction | type | ΔH (kcal/mol) | Gibbs energy of reaction (kcal/mol) |
| --- | --- | --- | --- |
| NC(=O)CC(O)=CC1CO1 + ClCl ⇌ NC(=O)CC(O)=CC1OC1Cl + Cl | chlorination of a saturated carbon | -30.0 | -29.0 |
| NC(=O)CC(O)=CC1CO1 + C=CC=C ⇌ NC(=O)CC1(O)CC=CCC1C1CO1 | Diels-Alder reaction with 1,3-butadiene | -36.8 | -21.5 |
| BrCCc1ccccc1 + C ⇌ CBr + CCc1ccccc1 | exchange of groups with methane | 4.6 | 3.4 |
| BrCCc1ccccc1 + O[N+](=O)[O-] ⇌ O=[N+]([O-])c1ccc(CCBr)cc1 + O | nitration of the aromatic ring with nitric acid | -30.2 | -28.7 |